Electron affinities of radicals (calculated, isolated molecules, 298.15 K, ±0.02 eV)

radical,anion,electron affinity (eV)
C[N]C(=O)NCC(=O)OC,C[N-]C(=O)NCC(=O)OC,2.453
CNC(=O)[N]CC(=O)OC,CNC(=O)[N-]CC(=O)OC,2.632
CNC(=O)N[CH]C(=O)OC,CNC(=O)N[CH-]C(=O)OC,1.747